Enthalpies of isomers (calculated, isolated molecules, 298.15 K)

**C3H5N5S (±0.4 kcal/mol)**

isomer	enthalpy above the lowest of these (kcal/mol)
NNc1nncnc1S	0.0
NNc1cnnnc1S	20.2

**C8H12O3 (±0.2 kcal/mol)**

isomer	enthalpy above the lowest of these (kcal/mol)
CC[C@H]1CC[C@H](C(=O)O)C1=O	0.0
CC[C@H]1CC[C@@H](C(=O)O)C1=O	0.5

**C8H10N2O (±0.2 kcal/mol)**

isomer	enthalpy above the lowest of these (kcal/mol)
C#C[C@]1(NO)CC[C@@H](C#N)C1	0.0
C#C[C@]1(NO)CC[C@H](C#N)C1	1.1

**C10H11NO (±0.5 kcal/mol)**

isomer	enthalpy above the lowest of these (kcal/mol)
N[C@H]1C=C(Oc2ccccc2)C1	0.0
COC1=C[C@H](c2ccncc2)C1	2.0
OCC[C@H]1C=C1c1ccncc1	19.9

**C15H22N6O2 (±1 kcal/mol)**

isomer	enthalpy above the lowest of these (kcal/mol)
CNc1cncc(Cc2ccc(NN)c(OC)c2)c1NNCO	0.0
CNc1ccc(C)cc1OCCC(C)(C)n1nnc(/C=N/O)n1	2.8

**C11H11N3O2 (±0.3 kcal/mol)**

isomer	enthalpy above the lowest of these (kcal/mol)
N#CCCC(=O)O/N=C/c1ccc(N)cc1	0.0
N#CCCC(=O)O/N=C\c1ccc(N)cc1	1.7